Proton affinities (calculated, isolated molecules, 298.15 K, machine-learned potential, ±0.5 kcal/mol):

C=CC(O)SC

{"ion_formed": "C=CC(O)[SH+]C", "atom": "S", "proton_affinity_kcal_per_mol": 200.0}

C=CC(O)[SiH3]

{"ion_formed": "C=CC([OH2+])[SiH3]", "atom": "O", "proton_affinity_kcal_per_mol": 188.0}

C=CC(O)c1ccc(OC)cc1

{"ion_formed": "C=CC(O)c1ccc([OH+]C)cc1", "atom": "O", "proton_affinity_kcal_per_mol": 190.7}

C=CC(O)c1ccncc1

{"ion_formed": "C=CC(O)c1cc[nH+]cc1", "atom": "N", "proton_affinity_kcal_per_mol": 228.4}
{"ion_formed": "C=CC([OH2+])c1ccncc1", "atom": "O", "proton_affinity_kcal_per_mol": 188.1}

C=CCC(O)C=CF

{"ion_formed": "C=CCC([OH2+])C=CF", "atom": "O", "proton_affinity_kcal_per_mol": 195.9}

C=CCC=CC(O)C1CCC1

{"ion_formed": "C=CCC=CC([OH2+])C1CCC1", "atom": "O", "proton_affinity_kcal_per_mol": 202.2}

C=CCC=CC(O)Oc1ccccc1

{"ion_formed": "C=CCC=CC(O)[OH+]c1ccccc1", "atom": "O", "proton_affinity_kcal_per_mol": 198.6}

C=CCC=CC(O)S(C)=O

{"ion_formed": "C=CCC=CC(O)S(C)=[OH+]", "atom": "O", "proton_affinity_kcal_per_mol": 212.9}